**Deprotonation enthalpies of COC(=O)CCCCC(C)(C)C (computed, gas phase, 298.15 K, ±0.5 kcal/mol)**

ion formed: atom; deprotonation enthalpy (kcal/mol)
- COC(=O)[CH-]CCCC(C)(C)C: C; 370.8